# Conformers (computed, gas phase, atoms numbered as in the SMILES, hydrogens last, machine-learned potential, ±0.4 kJ/mol)

## Cc1nccc(C#C[C@@H]2[C@@H](CNN)CS[C@H]2[N+](=O)[O-])n1

conformer  shape                                                                                    ΔE (kJ/mol)
1          C9-C10-C11-N12 -65°; C10-C11-N12-N13 -56°; C11-N12-N13-H31 -142°; S15-C16-N17-O18 -102°  0.0
2          C9-C10-C11-N12 -55°; C10-C11-N12-N13 -70°; C11-N12-N13-H31 -98°; S15-C16-N17-O18 -103°   1.1
3          C9-C10-C11-N12 64°; C10-C11-N12-N13 -83°; C11-N12-N13-H31 -81°; S15-C16-N17-O18 -104°    7.6
4          C9-C10-C11-N12 65°; C10-C11-N12-N13 -83°; C11-N12-N13-H31 161°; S15-C16-N17-O18 74°      7.9
5          C9-C10-C11-N12 -45°; C10-C11-N12-N13 -71°; C11-N12-N13-H31 -84°; S15-C16-N17-O18 -169°   9.0

## Cc1nccc(C#C[C@@H]2[C@H](CNN)CS[C@H]2[N+](=O)[O-])n1

conformer  shape                                                                                   ΔE (kJ/mol)
1          C9-C10-C11-N12 58°; C10-C11-N12-N13 74°; C11-N12-N13-H31 -86°; S15-C16-N17-O18 101°     0.0
2          C9-C10-C11-N12 60°; C10-C11-N12-N13 178°; C11-N12-N13-H31 85°; S15-C16-N17-O18 100°     0.7
3          C9-C10-C11-N12 60°; C10-C11-N12-N13 -180°; C11-N12-N13-H31 -86°; S15-C16-N17-O18 -79°   4.1
4          C9-C10-C11-N12 175°; C10-C11-N12-N13 -80°; C11-N12-N13-H31 88°; S15-C16-N17-O18 74°     4.6
5          C9-C10-C11-N12 176°; C10-C11-N12-N13 177°; C11-N12-N13-H31 -157°; S15-C16-N17-O18 101°  6.3

## CN(C)C/C=C/c1cccc(C(F)(F)F)c1

conformer  shape                                                                        ΔE (kJ/mol)
1          C1-N2-C4-C5 67°; N2-C4-C5-C6 -127°; C5-C6-C7-C8 13°; C10-C11-C12-F13 26°     0.0
2          C1-N2-C4-C5 170°; N2-C4-C5-C6 125°; C5-C6-C7-C8 167°; C10-C11-C12-F13 83°    0.1
3          C1-N2-C4-C5 170°; N2-C4-C5-C6 126°; C5-C6-C7-C8 7°; C10-C11-C12-F13 32°      0.1
4          C1-N2-C4-C5 68°; N2-C4-C5-C6 -125°; C5-C6-C7-C8 -172°; C10-C11-C12-F13 -25°  0.2
5          C1-N2-C4-C5 -162°; N2-C4-C5-C6 15°; C5-C6-C7-C8 13°; C10-C11-C12-F13 97°     3.3

## CN(C)C/C=C\c1cccc(C(F)(F)F)c1

conformer  shape                                                                          ΔE (kJ/mol)
1          C1-N2-C4-C5 64°; N2-C4-C5-C6 89°; C5-C6-C7-C8 147°; C10-C11-C12-F13 120°       0.0
2          C1-N2-C4-C5 -170°; N2-C4-C5-C6 -143°; C5-C6-C7-C8 144°; C10-C11-C12-F13 121°   3.7
3          C1-N2-C4-C5 171°; N2-C4-C5-C6 143°; C5-C6-C7-C8 -143°; C10-C11-C12-F13 47°     4.0
4          C1-N2-C4-C5 -170°; N2-C4-C5-C6 -141°; C5-C6-C7-C8 -39°; C10-C11-C12-F13 -178°  4.7
5          C1-N2-C4-C5 -171°; N2-C4-C5-C6 -142°; C5-C6-C7-C8 -39°; C10-C11-C12-F13 156°   4.7

## CSc1[nH]cnc1C[C@@H]1CC[C@@H](P(C)C)C1

conformer  shape                                                                        ΔE (kJ/mol)
1          C1-S2-C3-N4 -84°; N6-C7-C8-C9 62°; C7-C8-C9-C10 -179°; C11-C12-P13-C14 -73°  0.0
2          C1-S2-C3-N4 -80°; N6-C7-C8-C9 69°; C7-C8-C9-C10 175°; C11-C12-P13-C14 -52°   2.7
3          C1-S2-C3-N4 92°; N6-C7-C8-C9 79°; C7-C8-C9-C10 65°; C11-C12-P13-C14 -175°    2.8
4          C1-S2-C3-N4 -94°; N6-C7-C8-C9 79°; C7-C8-C9-C10 -67°; C11-C12-P13-C14 -67°   3.3
5          C1-S2-C3-N4 -90°; N6-C7-C8-C9 88°; C7-C8-C9-C10 -63°; C11-C12-P13-C14 -166°  3.4

## CO[C@@H]1CCN(C(F)(F)F)C(=O)C1

conformer  shape                                ΔE (kJ/mol)
1          C1-O2-C3-C4 -169°; C5-N6-C7-F8 -89°  0.0
2          C1-O2-C3-C4 -168°; C5-N6-C7-F8 -30°  3.8
3          C1-O2-C3-C4 -80°; C5-N6-C7-F8 -147°  10.6